Isomers (computed, isolated molecules, 298.15 K, from a machine-learned potential, ±1.7 kJ/mol)

C14H18F3NOS:

isomer: ΔH relative to the lowest isomer listed (kJ/mol)
FC(F)(F)Oc1cscc1CCC[C@@H]1C[C@@H]2CC[C@H]2N1: 102
FC(F)(F)Oc1cscc1CCC[C@@H]1C[C@@H]2CC[C@@H]2N1: 10
FC(F)(F)Oc1cscc1CCC[C@@H]1C[C@H]2CC[C@H]2N1: 0

C10H9NSi:

N#Cc1ccc(C#CC[SiH3])cc1: 9
N#Cc1ccc(CC#C[SiH3])cc1: 0